Computed electron affinities of radicals (gas phase, 298.15 K, ±0.5 kcal/mol):

radical: anion | electron affinity (kcal/mol)
COCO[CH]C(N)=O: COCO[CH-]C(N)=O | 28.9
COCOCC([NH])=O: COCOCC([NH-])=O | 70.7